Reaction energies, calculated (isolated molecules, 298.15 K, machine-learned potential, ±0.7 kcal/mol)

reaction	type	reaction enthalpy (kcal/mol)
O=C(O)O + OC1CCCC1 ⇌ O=C(O)OC1CCCC1 + O	reverse of the hydrolysis of the C(=O)-O bond	-4.8
O=C(O)OC1CCC(Cl)C1 + Cl ⇌ O=C(O)OC1CCCC1 + ClCl	reverse of the chlorination of a saturated carbon	31.2
CC + CCN1CCOC(C(=O)OC)C1 ⇌ COC(=O)C1CN(C(C)C)CCO1 + C	reverse of the exchange of groups with methane	-3.6
CC1CN(C(C)C)CCO1 + COC=O ⇌ COC(=O)C1CN(C(C)C)CCO1 + C	reverse of the exchange of groups with methane	-4.7